Distorted molecules: calculated positions (Å) and forces (eV/Å, ±0.009); atoms in the order of the SMILES, hydrogens last

**C#C/C(=C\CC)C1CC1**

Energy above the relaxed shape: 4.644 eV

Positions:
C1 -0.122 -3.011 -0.238
C2 -0.185 -1.834 -0.354
C3 -0.161 -0.557 -0.624
C4 0.889 0.228 -0.208
C5 2.110 -0.055 0.599
C6 2.206 0.823 1.946
C7 -1.442 -0.010 -1.175
C8 -1.843 1.281 -1.016
C9 -2.612 0.099 -0.590
H10 -0.152 -4.163 0.002
H11 0.750 1.414 -0.376
H12 1.966 -1.214 0.726
H13 2.871 0.116 -0.056
H14 2.338 1.904 1.725
H15 1.433 0.451 2.400
H16 3.010 0.552 2.364
H17 -1.402 -0.469 -2.269
H18 -2.372 1.964 -1.860
H19 -1.477 2.031 -0.447
H20 -3.511 -0.069 -0.875
H21 -2.636 -0.001 0.486

Forces:
C1 -0.192 -6.447 1.288
C2 0.326 -3.190 0.416
C3 0.823 6.160 1.128
C4 -1.944 3.875 -0.432
C5 -2.821 -2.201 1.206
C6 -1.107 2.107 -7.764
C7 8.973 -5.581 -8.222
C8 -4.241 5.678 -4.115
C9 -1.626 1.668 7.860
H10 0.126 3.287 -0.742
H11 0.136 -2.700 0.093
H12 1.064 1.968 0.618
H13 2.656 0.344 -1.421
H14 -0.969 -0.725 0.157
H15 -4.524 -0.752 3.288
H16 6.094 -2.151 3.455
H17 -0.582 1.169 1.831
H18 1.306 -2.275 1.226
H19 1.516 1.237 2.676
H20 -5.311 -1.286 -2.923
H21 0.298 -0.185 0.378

**CC(=O)C/C=C/C(=O)OCC(C)C**

Energy above the relaxed shape: 6.290 eV

Positions:
C1 0.894 -0.098 -4.814
C2 1.206 1.213 -4.283
O3 2.022 2.027 -4.802
C4 0.157 1.846 -3.193
C5 0.738 1.312 -1.867
C6 -0.044 0.437 -1.309
C7 0.301 0.062 0.157
O8 1.518 0.235 0.625
O9 -0.504 -0.937 0.647
C10 -0.052 -1.479 2.107
C11 -0.572 -0.440 3.138
C12 0.132 -1.015 4.475
C13 -1.992 -0.166 3.145
H14 -0.225 -0.209 -5.386
H15 1.759 -0.375 -5.665
H16 0.707 -0.842 -3.895
H17 0.240 2.950 -3.203
H18 -0.871 1.300 -3.430
H19 1.683 1.718 -1.509
H20 -1.055 -0.117 -1.403
H21 -0.585 -2.160 2.107
H22 1.119 -1.624 2.039
H23 0.125 0.420 3.023
H24 -0.057 -0.277 5.217
H25 1.106 -1.127 4.458
H26 -0.422 -1.872 4.686
H27 -2.115 0.556 3.833
H28 -2.538 -0.991 3.420
H29 -2.246 0.237 2.067

Forces:
C1 -0.964 -3.746 -1.896
C2 -0.697 5.833 -1.145
O3 -1.491 -2.800 1.518
C4 1.551 -2.666 -1.062
C5 -1.623 1.748 -2.960
C6 -2.070 -2.612 5.911
C7 5.907 -2.794 0.283
O8 -5.355 0.179 -1.278
O9 1.304 1.357 1.343
C10 8.756 13.453 -2.364
C11 6.713 -1.407 0.253
C12 -6.072 2.180 -1.116
C13 0.595 0.755 -4.386
H14 3.071 0.907 1.492
H15 -2.373 0.256 2.625
H16 0.969 1.213 -2.156
H17 -0.464 -0.748 -0.430
H18 1.967 1.771 0.692
H19 -0.416 -0.339 0.319
H20 1.576 1.663 -1.372
H21 -8.333 -12.310 0.158
H22 -2.761 0.274 0.313
H23 -1.196 0.118 -0.583
H24 -0.370 0.456 0.949
H25 4.752 -0.855 -0.787
H26 -0.404 -1.726 0.923
H27 -1.023 2.709 2.212
H28 -1.544 -1.994 0.298
H29 -0.007 -0.874 2.245

**CC(C)(C)[C@@H]1CC[C@@H]1C(N)=O**

Energy above the relaxed shape: 4.143 eV

Positions:
C1 1.150 1.215 -1.204
C2 1.095 0.180 -0.324
C3 2.499 0.136 0.517
C4 1.047 -1.221 -1.096
C5 0.097 0.404 0.851
C6 -0.286 -0.765 1.896
C7 -1.678 -0.152 1.817
C8 -1.375 0.472 0.416
C9 -1.953 -0.547 -0.612
N10 -2.383 0.083 -1.694
O11 -2.276 -1.706 -0.495
H12 2.074 1.107 -2.009
H13 0.145 1.374 -1.627
H14 1.210 2.260 -0.856
H15 3.347 -0.004 -0.351
H16 2.616 0.979 1.022
H17 2.536 -0.657 1.135
H18 0.188 -1.218 -1.603
H19 0.961 -1.996 -0.295
H20 1.879 -1.282 -1.632
H21 0.274 1.374 1.251
H22 -0.300 -1.613 1.401
H23 0.473 -0.572 2.847
H24 -1.788 0.740 2.620
H25 -2.450 -0.880 1.984
H26 -1.818 1.346 0.247
H27 -2.632 -0.538 -2.524
H28 -2.344 1.088 -1.938

Forces:
C1 0.885 5.270 -5.591
C2 3.043 -5.127 6.084
C3 -0.024 -1.535 -7.540
C4 -1.332 1.568 6.511
C5 -0.559 -2.040 -2.898
C6 3.071 7.361 2.890
C7 -0.240 2.409 2.831
C8 -0.095 -5.702 1.913
C9 -0.379 1.449 0.966
N10 -0.988 0.977 -4.906
O11 1.076 -1.110 1.028
H12 -2.679 0.239 1.609
H13 0.336 -0.648 -1.191
H14 0.853 -0.397 0.854
H15 -1.673 0.478 2.340
H16 0.730 3.844 2.019
H17 0.100 -2.829 2.024
H18 -3.035 -0.382 -2.510
H19 0.361 0.309 -0.915
H20 3.337 -0.517 -2.371
H21 0.571 0.503 0.961
H22 0.518 -4.428 -1.783
H23 -2.413 -1.381 -2.077
H24 0.142 -2.016 -1.747
H25 -0.718 0.041 -0.319
H26 -1.513 3.702 -0.821
H27 0.216 1.207 1.878
H28 0.412 -1.243 0.759